**Calculated isomers (isolated molecules, 298.15 K)**

**C20H32O3S (±1.4 kJ/mol)**

isomer: ΔH relative to the lowest isomer listed (kJ/mol)
COC(=O)[C@@H]1CCC[C@@H]2CC[C@@H](C[C@H]3SC[C@@]4(C)CCC[C@@H]34)O[C@H]21: 0
COC(=O)[C@@H]1CCC[C@@H]2CC[C@H](C[C@@H]3SC[C@@]4(C)CCC[C@H]34)O[C@@H]21: 36
COC(=O)[C@@H]1CCC[C@@H]2CC[C@@H](C[C@@H]3SC[C@]4(C)CCC[C@@H]34)O[C@@H]21: 40
COC(=O)[C@@H]1CCC[C@@H]2CC[C@H](C[C@@H]3SC[C@]4(C)CCC[C@@H]34)O[C@@H]21: 67

**C10H11FO (±0.9 kJ/mol)**

OC/C=C/c1cccc(CF)c1: 0
OC/C=C\c1cccc(CF)c1: 9

**C6H5NO2S2 (±2 kJ/mol)**

CS(=O)(=O)c1cscc1C#N: 0
CS(=O)(=O)c1ccc(C#N)s1: 7
C#Cc1nc(S(C)(=O)=O)cs1: 142
C#Cc1csc(S(C)(=O)=O)n1: 148
O=[N+]([O-])C(=S)Cc1cccs1: 265

**C12H15N3O5S (±4 kJ/mol)**

COC(=O)c1c[nH]nc1NC(=O)[C@@H]1CC[C@@H](C(=O)OC)S1: 0
CC(=O)N1CC[C@@](C(=O)Oc2cccnc2)(S(N)(=O)=O)C1: 23
COc1cnc2c(n1)[C@@H](OC(=O)[C@@]1(O)CNCO1)CSC2: 92
CC(C)(C)N(c1cnoc1)S(=O)(=O)c1ccc(C(=O)O)[nH]1: 199

**C10H6ClF3N2O2S (±3 kJ/mol)**

CSc1cnnc2c(OC(F)(F)F)c(O)cc(Cl)c12: 0
C#Cc1cc(Cl)c(S(=O)(=O)N(C=C)C(F)(F)F)cn1: 196

**C5H11FN2 (±0.8 kJ/mol)**

CN(C)/C=N/CCF: 0
CN(C)/C=N\CCF: 35

**C6H12O3S (±0.8 kJ/mol)**

C[S@@](=O)/C=C\[C@@H](O)CCO: 0
C[S@@](=O)/C=C/[C@@H](O)CCO: 1
C[S@@](=O)/C=C/[C@H](O)CCO: 2
C[S@@](=O)/C=C\[C@H](O)CCO: 6

**C4H8BNO5 (±2 kJ/mol)**

N=C(CC(=O)O)OCB(O)O: 0
CO/C=N/OC(=O)CB(O)O: 180
O=N[C@@H](CB(O)O)CC(=O)O: 182
CC(=O)O[C@@H](CB(O)O)N=O: 206
CC(=O)OC[C@@H](N=O)B(O)O: 221
COC(=O)[C@@H](CB(O)O)N=O: 231